**Geometry (calculated, gas phase, Å, at the energy minimum)**

**CC(=O)C/C=C/C=C\CC(=O)O, C9H12O3**

24
CC(=O)C/C=C/C=C\CC(=O)O
H 0.81 -1.21 2.47
H 2.04 -1.12 -4.62
O 2.25 0.03 -2.67
H -1.46 -1.34 1.16
C 0.27 0.74 4.47
O -1.74 -0.01 3.43
C 1.28 0.05 -3.39
C -0.62 -0.68 0.97
H -1.74 -0.53 -3.43
H 0.69 1.69 4.13
O 1.21 -0.64 -4.54
H 0.22 1.54 -2.34
H -0.36 0.90 5.34
H 0.98 0.42 1.88
C -1.08 -0.16 -2.66
H -2.05 -1.27 -1.19
H 0.45 0.43 -0.45
C -1.24 -0.59 -1.40
C 0.00 0.80 -3.10
C 0.24 -0.34 2.14
C -0.40 -0.22 -0.27
H 1.11 0.09 4.72
H -0.31 1.31 -4.01
C -0.54 0.12 3.36

Rotational constants (GHz): 2.262, 0.306, 0.282

**CC(=O)C/C=C\C=C\CC(=O)O, C9H12O3**

24
CC(=O)C/C=C\C=C\CC(=O)O
C 0.49 0.41 -0.14
H 2.63 0.44 2.18
H -3.36 -3.03 -1.31
C -2.23 -0.41 -1.15
H -1.04 -0.75 -3.00
H -1.62 -3.12 -1.53
C -2.40 -2.96 -0.79
H 1.10 1.28 2.27
H 1.08 -0.07 -2.17
H -0.33 0.41 0.56
C 0.23 -0.04 -1.50
C -0.97 -0.41 -1.97
C 1.71 0.77 0.28
O -2.14 -1.42 1.01
O 2.86 2.93 3.02
H 3.38 3.74 2.99
C -2.26 -1.59 -0.19
C 2.01 1.19 1.68
C 2.77 2.49 1.75
H -3.10 -0.49 -1.82
H 2.55 0.76 -0.42
O 3.27 3.07 0.82
H -2.34 -3.71 -0.02
H -2.33 0.50 -0.57

Rotational constants (GHz): 2.126, 0.322, 0.295

**CC(=O)C/C=C/C=C/CC(C)=O, C10H14O2**

26
CC(=O)C/C=C/C=C/CC(C)=O
H -1.48 0.16 -0.85
C -0.12 1.67 -0.32
H 1.55 -2.74 1.15
H 0.92 1.94 -0.17
O -0.03 3.16 2.03
H -2.21 5.10 0.93
C 0.26 -1.85 -1.35
H 1.12 -3.39 -2.55
C 1.12 -4.00 -0.52
H 2.87 -3.79 0.67
C -0.98 3.39 1.31
C -0.43 0.43 -0.71
C 1.27 -2.92 -1.58
H -2.15 2.36 -0.15
O 0.47 -5.00 -0.74
H -1.82 4.82 2.65
H 1.47 -4.48 1.53
C -1.13 2.74 -0.06
H -0.78 -2.13 -1.48
H -3.01 3.80 1.81
C 1.78 -3.74 0.80
C 0.56 -0.60 -0.97
H 1.60 -0.32 -0.83
H -1.04 3.55 -0.79
C -2.07 4.35 1.71
H 2.28 -2.50 -1.54

Rotational constants (GHz): 2.421, 0.252, 0.242

**CC(=O)C/C=C\C=C/CC(C)=O, C10H14O2**

26
CC(=O)C/C=C\C=C/CC(C)=O
H -0.54 -1.59 1.99
H -0.42 -1.49 -0.08
C 0.63 0.69 -2.59
C -2.07 -0.43 2.97
O 2.39 0.05 -4.06
H 0.00 1.42 2.35
C -3.11 -0.83 1.96
C -0.09 -0.54 -0.48
C 2.08 0.47 -2.97
H -4.08 -0.44 2.25
H 4.08 0.39 -2.20
C 0.14 -0.49 -1.81
H -0.04 -0.76 3.48
H -0.00 -1.40 -2.38
H -3.16 -1.92 1.92
C -0.62 -0.67 2.57
O -2.34 0.09 4.02
H -2.84 -0.48 0.96
H 2.80 0.33 -0.95
C 3.10 0.77 -1.90
H 3.16 1.85 -1.76
H 0.53 1.61 -2.02
C -0.14 0.51 1.77
H 0.06 0.79 -3.51
C 0.07 0.56 0.45
H 0.40 1.51 0.04

Rotational constants (GHz): 2.713, 0.307, 0.289

**CC(=O)C/C=C\C=C\CC(C)=O, C10H14O2**

26
CC(=O)C/C=C\C=C\CC(C)=O
C 0.56 1.71 -0.48
C -0.39 2.77 -0.02
C -1.22 -3.52 -1.82
O -2.15 -1.84 -0.41
C 0.23 3.06 2.46
H 0.56 2.02 2.46
C 1.32 -0.61 -0.71
H -0.21 -2.03 1.13
H 0.29 -3.60 0.48
H 1.45 2.05 -0.99
C 1.19 -1.93 -0.51
H 1.95 -2.59 -0.91
C 0.03 -2.57 0.22
H -1.24 -4.54 -1.45
C 0.27 3.61 1.06
H -0.53 0.07 0.23
H 2.20 -0.25 -1.24
H -1.30 2.31 0.37
H -2.09 -3.34 -2.44
H -0.31 -3.40 -2.41
H -0.81 3.06 2.82
C -1.22 -2.57 -0.65
O 0.82 4.66 0.80
H -0.65 3.44 -0.84
H 0.84 3.66 3.12
C 0.38 0.40 -0.26

Rotational constants (GHz): 2.034, 0.338, 0.326

**CC(=O)C/C=C/C=C/CCO, C9H14O2**

25
CC(=O)C/C=C/C=C/CCO
H 2.84 -0.32 -2.12
H 3.53 1.48 -0.07
H -1.31 1.38 -0.58
C -2.66 -0.29 -0.08
C 1.13 0.39 -0.02
H -0.19 -1.26 0.50
H -5.35 -0.71 0.24
O 3.77 -0.08 -2.23
H -3.11 -0.45 -1.07
C 3.63 0.42 0.15
H 5.39 0.19 -1.08
H 2.25 -1.21 0.71
H -4.72 -0.91 1.86
H 4.53 -1.32 -0.76
C -3.66 0.54 0.70
H 1.15 1.40 -0.41
C 4.40 -0.25 -0.98
C -4.94 -0.17 1.09
H 4.21 0.32 1.07
C -1.32 0.36 -0.21
C 2.28 -0.20 0.32
O -3.46 1.69 0.99
H -2.58 -1.28 0.37
H -5.66 0.54 1.47
C -0.17 -0.24 0.11

Rotational constants (GHz): 3.836, 0.284, 0.280